Distorted molecules: calculated positions (Å) and forces (eV/Å, ±0.009); atoms in the order of the SMILES, hydrogens last

## CS/N=C/C=C\N

Energy above the relaxed shape: 0.776 eV

atom x y z Fx Fy Fz
C1 -0.990 2.069 1.925 1.427 -3.134 1.016
S2 -1.011 2.132 0.181 -0.116 0.007 -1.020
N3 -0.256 0.644 -0.157 -0.315 0.191 0.286
C4 -0.132 0.325 -1.393 0.735 -1.571 -2.001
C5 0.472 -1.004 -1.828 -0.888 2.865 -0.315
C6 0.931 -1.907 -0.937 -0.350 0.298 -5.589
N7 0.817 -1.809 0.306 0.667 -2.319 7.010
H8 0.084 2.047 2.277 -1.255 -0.309 -0.187
H9 -1.382 2.957 2.254 -1.113 2.223 0.796
H10 -1.620 1.209 2.365 1.139 1.227 -0.718
H11 -0.439 0.994 -2.262 0.216 -0.634 1.172
H12 0.584 -1.124 -2.906 0.068 -0.152 0.507
H13 1.369 -2.787 -1.325 0.455 -0.842 -0.214
H14 1.044 -2.631 0.888 -0.139 1.012 -0.677
H15 0.368 -1.081 0.794 -0.531 1.141 -0.065

Bond to hydrogen, length, relaxed length, force on H away from its neighbour:
C1–H8 1.130 1.086 -1.245
C1–H9 1.025 1.089 2.607
C1–H10 1.153 1.087 -1.811
C4–H11 1.139 1.092 -1.325
C5–H12 1.090 1.078 -0.478
C6–H13 1.057 1.082 0.968
N7–H14 1.032 1.000 -1.218
N7–H15 0.985 1.010 1.053

## Cc1ccc(C(=O)C(=O)[C@H]2CO2)cc1

Energy above the relaxed shape: 0.504 eV

atom x y z Fx Fy Fz
C1 -1.915 -3.552 1.241 -0.018 0.004 0.003
C2 -1.064 -2.374 0.867 -0.044 -0.021 0.039
C3 -1.415 -1.087 1.270 -0.076 0.076 0.061
C4 -0.643 0.009 0.910 -0.355 -0.327 0.193
C5 0.502 -0.171 0.134 -1.212 -0.409 0.771
C6 1.242 0.978 -0.222 6.115 -0.627 -4.344
O7 2.352 0.847 -0.958 -4.268 0.771 2.880
C8 0.975 2.375 0.182 -0.699 0.336 0.423
O9 1.021 2.659 1.357 0.113 0.275 0.241
C10 0.602 3.374 -0.858 0.176 -0.061 -0.154
C11 1.284 3.412 -2.160 -0.009 0.029 -0.024
O12 -0.003 2.819 -2.028 -0.018 0.019 0.032
C13 0.862 -1.456 -0.275 0.155 -0.167 -0.115
C14 0.086 -2.543 0.091 0.096 0.132 -0.057
H15 -1.325 -4.465 1.286 0.007 -0.002 0.000
H16 -2.392 -3.400 2.207 0.002 0.000 -0.007
H17 -2.704 -3.704 0.502 0.013 0.009 0.000
H18 -2.298 -0.942 1.879 0.008 -0.013 -0.008
H19 -0.925 0.996 1.248 0.019 -0.015 -0.014
H20 0.146 4.275 -0.467 0.014 -0.021 0.035
H21 2.090 2.720 -2.351 0.004 -0.034 0.037
H22 1.296 4.357 -2.687 -0.017 0.006 -0.002
H23 1.752 -1.581 -0.876 -0.015 0.024 0.010
H24 0.373 -3.537 -0.225 0.007 0.017 0.000

Bond to hydrogen, length, relaxed length, force on H away from its neighbour:
C1–H15 1.088 1.088 0.005
C1–H16 1.088 1.088 -0.007
C1–H17 1.092 1.092 -0.011
C3–H18 1.082 1.082 -0.013
C4–H19 1.081 1.081 -0.023
C10–H20 1.083 1.083 -0.011
C11–H21 1.079 1.079 0.018
C11–H22 1.082 1.082 0.006
C13–H23 1.081 1.081 -0.021
C14–H24 1.082 1.082 -0.014